## Computed geometry (isolated molecules, Å, at the energy minimum)

24
C8H11NO4
O 3.44 -0.36 -0.01
N -2.67 0.27 1.93
C 0.51 -0.10 -1.63
H -1.37 0.68 -2.43
O -0.92 -1.17 2.10
H 0.51 -1.50 0.01
O -2.07 2.09 -0.47
C 2.50 -0.98 -0.44
C 0.89 0.48 0.78
H 1.51 1.34 0.50
H -1.53 -0.66 -1.30
H 0.65 -0.86 -2.40
O 2.65 -2.11 -1.16
H 1.08 0.78 -1.94
C -1.39 -0.11 1.71
H 3.60 -2.27 -1.22
H 1.26 0.11 1.74
H -0.61 1.85 1.51
H -3.28 -0.37 2.40
C -0.55 0.92 0.94
C 1.05 -0.60 -0.29
C -1.26 1.20 -0.38
H -3.03 1.12 1.54
C -0.97 0.25 -1.51

Structure: NC(=O)[C@H]1C[C@H](C(=O)O)CCC1=O

28
C10H13F3O2
C 0.82 1.59 1.50
H -0.64 -2.31 0.52
H -3.02 -2.63 0.17
O -0.27 -0.33 -2.11
C -0.60 -0.12 0.25
O -1.22 1.22 3.36
H 0.08 2.38 1.34
H 2.32 2.55 0.29
C -2.58 -1.65 0.12
H -1.41 -0.73 2.90
H 1.30 1.80 2.45
H 2.61 0.85 0.56
C 0.09 0.25 1.58
C -0.93 0.24 2.70
H 1.16 -0.89 -0.70
C 0.27 -1.25 -2.91
F 0.32 -2.47 -2.35
F 1.54 -0.96 -3.26
C 0.44 -0.09 -0.87
H 0.41 2.01 -1.21
H 1.87 1.21 -1.78
F -0.45 -1.33 -4.01
H -3.24 -0.82 -0.10
H 0.80 -0.55 1.81
C 1.15 1.25 -0.96
C -1.28 -1.46 0.32
H -1.35 0.65 0.02
C 1.83 1.58 0.36

Structure: C=C[C@H]1[C@H](C=O)CCC[C@@H]1OC(F)(F)F

28
C10H13F3O2
C -1.72 1.01 -0.57
C 0.97 -0.19 -1.66
H 0.75 0.79 -2.07
C 0.27 -0.58 -0.39
C 0.79 0.26 0.78
H -1.48 2.85 0.52
C -1.26 -0.44 -0.49
C 0.33 1.70 0.72
H 0.52 -1.62 -0.18
C 1.11 -1.00 2.75
H 0.70 2.22 1.60
H -2.80 1.04 -0.61
C -1.19 1.81 0.62
H -1.40 -2.33 -1.64
H -1.67 -0.90 0.42
H -1.37 1.45 -1.51
H 0.80 2.17 -0.15
H 1.88 0.20 0.82
F 1.64 -2.04 2.09
H 2.29 -0.67 -3.23
C 1.82 -0.99 -2.31
F 2.14 -0.26 3.19
O 0.25 -0.30 2.01
H -1.64 1.43 1.54
O -2.51 -0.89 -2.50
F 0.47 -1.47 3.81
C -1.76 -1.28 -1.63
H 2.05 -1.98 -1.94

Structure: C=C[C@H]1[C@H](OC(F)(F)F)CCC[C@H]1C=O

14
C5H7ClS
C 2.14 0.01 1.30
S -2.03 -0.02 -0.97
Cl 2.81 -1.45 0.64
H -1.15 -1.83 -2.19
H -1.09 0.18 1.98
H -0.02 -0.47 -2.21
H 2.87 0.68 1.73
C -1.06 1.16 -0.01
C -0.69 -1.05 -1.59
C -0.43 0.50 1.18
H -0.14 -1.51 -0.77
C 0.86 0.26 1.26
H -0.30 1.61 -0.65
H -1.76 1.93 0.31

Structure: CSCC=C=CCl

27
C13H13N
H 2.35 -0.70 0.05
C -0.75 -0.26 1.58
H -0.76 0.83 1.50
H -1.96 -0.95 -3.67
C -0.26 -0.67 2.96
H 0.01 -1.90 0.42
H 1.01 1.00 3.48
H -1.32 -1.93 -1.49
C -0.98 -0.94 -1.75
H -1.77 -0.60 1.40
C 0.17 -0.82 0.49
C 0.25 1.05 -1.21
H 0.88 1.60 -0.53
C -1.27 1.46 -4.58
N -1.56 1.93 -5.60
H 0.24 2.60 -2.70
C 1.11 -0.07 3.24
C -0.10 1.61 -2.43
H 1.56 -0.54 4.12
C 2.03 -0.23 2.06
C 1.62 -0.58 0.84
H -0.20 -1.76 3.01
H 3.09 -0.06 2.23
C -0.90 0.89 -3.31
H -0.97 -0.35 3.72
C -0.18 -0.23 -0.86
C -1.34 -0.39 -2.98

Structure: N#Cc1ccc([C@H]2C=CCCC2)cc1